## Isomers, calculated (gas phase, 298.15 K)

### C11H20O3 (±1 kJ/mol)

isomer: relative enthalpy (kJ/mol)
COC(=O)[C@@H]1CCC[C@H](C(C)(C)C)O1: 0
COC(=O)[C@@H]1CCC[C@@H](C(C)(C)C)O1: 0

### C7H13NO2 (±1.9 kJ/mol)

CC(=O)N1CCCCOC1: 48
CC(=O)CCC(=O)N(C)C: 17
CC(=O)N[C@@H](C)CCC=O: 0
CC[C@@H]1C(=O)N[C@H]1CCO: 67
CC(C)CC(=O)/N=C/CO: 75
CC(=O)ON1CC[C@@H](C)C1: 158

### C4H11BN2O2 (±0.8 kJ/mol)

C/N=C(\CN)CB(O)O: 0
C/N=C(/CN)CB(O)O: 13

### C14H8N6O2 (±1.3 kJ/mol)

N#Cc1c(/C=N\c2nnc[nH]2)coc1C(=O)c1ccccn1: 10
N#Cc1c(/C=N/c2nnc[nH]2)coc1C(=O)c1ccccn1: 0